Computed tautomeric equilibria (gas phase, 298.15 K, ±0.4 kcal/mol):

tautomer A	tautomer B	ΔH (A to B) (kcal/mol)	ΔG (A to B) (kcal/mol)
O=C(CO[N+](=O)[O-])NCBr	O=[N+]([O-])OCC(O)=NCBr	12.5	13.1
O=C(CO[N+](=O)[O-])NCBr	O=[N+]([O-])OC=C(O)NCBr	19.3	19.4
O=C(CO[N+](=O)[O-])NCc1ccccc1	O=[N+]([O-])OCC(O)=NCc1ccccc1	15.4	15.5
O=C(CO[N+](=O)[O-])NCc1ccccc1	O=[N+]([O-])OC=C(O)NCc1ccccc1	22.2	21.8
O=C(CP(=O)(O)O)NCCl	O=P(O)(O)C=C(O)NCCl	11.3	11.6
O=C(CP(=O)(O)O)NCCl	O=P(O)(O)CC(O)=NCCl	15.4	15.1
O=C(CS)NCBr	OC(CS)=NCBr	14.6	14.8
O=C(CS)NCBr	OC(C=S)NCBr	28.5	29.2
O=C(CS)NCBr	OC(=CS)NCBr	17.1	17.6
O=C(CS)NCC1CC1	OC(C=S)NCC1CC1	29.6	30.2
O=C(CS)NCC1CC1	OC(CS)=NCC1CC1	14.7	15.1
O=C(CS)NCC1CC1	OC(=CS)NCC1CC1	20.4	20.6
O=C(CS)NCCCO	OCCCNC(O)=CS	22.7	22.3
O=C(CS)NCCCO	OCCCNC(O)C=S	32.2	31.7
O=C(CS)NCCCO	OCCCN=C(O)CS	16.2	15.6
O=C(CS)NCCO	OCCN=C(O)CS	14.1	13.8
O=C(CS)NCCO	OCCNC(O)=CS	21.7	21.6
O=C(CS)NCCO	OCCNC(O)C=S	31.0	30.6
O=C(CS)NCCl	OC(CS)=NCCl	14.6	14.9
O=C(CS)NCCl	OC(C=S)NCCl	28.6	29.0
O=C(CS)NCCl	OC(=CS)NCCl	17.2	17.8